Calculated forces (eV/Å, ±0.009) and positions (Å), distorted molecules. Atoms in the order of the SMILES, hydrogens last

## Nc1cc(C=O)[nH]n1

Energy above the relaxed shape: 8.681 eV

atom Fx Fy Fz x y z
N1 -3.399 0.069 -1.530 -0.971 0.873 -2.230
C2 -7.267 -6.167 -11.336 -0.492 0.246 -1.043
C3 7.745 3.490 13.216 0.065 0.763 -0.112
C4 -2.156 -1.090 -1.466 0.411 -0.354 0.820
C5 -5.634 32.585 -20.078 1.073 -0.618 2.086
O6 8.801 -28.761 21.788 1.369 -1.328 2.703
N7 -4.583 17.564 -11.100 -0.075 -1.513 0.373
N8 1.054 -2.488 3.335 -0.714 -1.079 -1.083
H9 1.269 -2.128 -0.196 -1.503 1.795 -2.041
H10 2.762 2.201 2.200 -1.725 0.199 -2.791
H11 -0.043 -0.128 0.073 0.350 1.791 0.047
H12 -1.204 -0.742 -0.356 1.682 0.530 2.322
H13 2.656 -14.404 5.452 0.088 -2.253 0.697

## CC(=O)N/C=C/CC#N

Energy above the relaxed shape: 1.874 eV

atom Fx Fy Fz x y z
C1 -0.008 0.005 0.011 0.639 1.596 -2.896
C2 -0.076 -0.021 -0.040 -0.258 0.863 -1.933
O3 0.067 0.024 0.022 -1.384 0.513 -2.219
N4 -0.023 -0.015 0.039 0.300 0.596 -0.705
C5 -0.027 -0.019 -0.022 -0.383 -0.115 0.275
C6 0.061 0.035 -0.002 0.109 -0.384 1.485
C7 -0.002 0.054 -0.072 -0.678 -1.153 2.507
C8 6.301 -10.098 3.727 0.036 -2.355 2.951
N9 -6.297 10.056 -3.716 0.739 -3.476 3.365
H10 0.012 0.008 0.000 1.492 2.062 -2.410
H11 0.003 -0.008 -0.008 1.000 0.887 -3.638
H12 -0.001 -0.002 0.000 0.052 2.351 -3.410
H13 0.019 0.004 0.001 1.233 0.912 -0.517
H14 0.008 -0.002 -0.005 -1.366 -0.432 -0.042
H15 -0.009 -0.007 0.006 1.101 -0.055 1.768
H16 0.002 0.013 0.064 -0.877 -0.544 3.390
H17 -0.030 -0.025 -0.005 -1.641 -1.454 2.096

## CC(=O)/C=C\[C@@H](C=O)CC#N

Energy above the relaxed shape: 5.379 eV

atom Fx Fy Fz x y z
C1 -13.623 1.609 0.191 1.275 3.032 0.690
C2 -4.702 4.708 -2.169 0.598 1.839 0.097
O3 3.786 -1.182 2.209 -0.550 1.983 -0.526
C4 -8.296 -8.881 -3.379 1.379 0.741 0.146
C5 -0.167 7.777 0.301 0.706 -0.610 -0.120
C6 0.177 4.318 3.254 -0.724 -0.928 -0.461
C7 3.284 9.510 3.672 -0.881 -0.881 -1.919
O8 -3.032 -9.074 -6.408 -1.140 -1.746 -2.556
C9 -2.056 -4.333 -4.948 -1.070 -2.188 0.164
C10 0.058 1.126 -0.971 -0.998 -2.481 1.503
N11 0.335 -0.703 4.267 -0.901 -2.581 2.618
H12 1.162 -0.312 5.679 1.342 2.970 1.650
H13 2.318 -2.829 0.864 0.460 4.021 0.449
H14 10.135 2.509 -6.406 1.964 3.214 0.160
H15 6.675 -0.079 1.998 2.281 0.583 0.387
H16 2.549 -3.291 0.569 1.276 -1.410 0.019
H17 1.512 -1.604 -0.918 -1.414 -0.041 -0.038
H18 -0.447 -0.801 0.847 -0.587 0.135 -2.390
H19 0.343 0.332 0.705 -2.088 -2.456 -0.229
H20 -0.012 1.202 0.644 -0.568 -3.063 -0.389

## C#C[C@@H](O)/C=C\Cl

Energy above the relaxed shape: 0.595 eV

atom Fx Fy Fz x y z
C1 0.699 -2.091 -0.638 -1.139 2.344 0.119
C2 -0.090 0.050 0.419 -0.734 1.233 -0.189
C3 -0.787 3.392 -1.528 -0.227 -0.173 -0.542
O4 4.444 -2.960 4.375 0.147 -0.109 -1.960
C5 0.187 0.135 -0.983 0.894 -0.521 0.318
C6 -1.159 -1.166 0.272 0.906 -1.392 1.281
Cl7 -0.365 -0.244 0.434 -0.462 -2.365 1.634
H8 -0.196 0.630 0.169 -1.526 3.289 0.344
H9 -1.104 -0.922 -0.217 -1.016 -0.840 -0.343
H10 -4.224 2.152 -2.594 -0.504 0.232 -2.443
H11 1.628 1.177 -0.398 1.816 -0.114 0.088
H12 0.968 -0.155 0.690 1.758 -1.656 1.829

## CC(=O)O/C=N/OC(C)=O

Energy above the relaxed shape: 0.368 eV

atom Fx Fy Fz x y z
C1 -0.705 -1.127 2.611 1.941 3.426 0.879
C2 0.333 1.653 0.596 1.874 1.943 0.609
O3 0.025 -0.699 -0.208 2.812 1.211 0.616
O4 0.514 0.703 0.085 0.570 1.574 0.406
C5 -3.150 -1.669 -0.510 0.390 0.295 0.112
N6 1.998 -0.186 -0.008 -0.856 -0.046 -0.094
O7 1.250 1.183 0.581 -0.838 -1.456 -0.425
C8 2.195 -2.283 -0.732 -2.076 -1.930 -0.647
C9 -1.647 -0.430 1.324 -1.947 -3.399 -0.954
O10 -3.428 2.036 0.182 -3.041 -1.298 -0.629
H11 0.559 -0.336 -1.010 1.286 3.663 1.771
H12 0.624 0.015 -0.098 2.933 3.721 1.143
H13 -0.705 1.076 -1.651 1.574 3.966 0.078
H14 0.481 -0.172 -0.086 1.216 -0.382 0.096
H15 0.912 0.497 -0.061 -2.965 -3.828 -1.122
H16 0.181 -0.063 -0.489 -1.566 -3.865 -0.034
H17 0.563 -0.197 -0.527 -1.306 -3.574 -1.784

## CC#C[C@@H](Nc1ccc(C#N)cc1)C(=O)O

Energy above the relaxed shape: 7.175 eV

atom Fx Fy Fz x y z
C1 -6.130 0.163 -0.759 -1.423 3.759 1.225
C2 8.679 -9.357 -0.969 -0.546 2.706 1.157
C3 -15.980 17.612 1.064 0.387 1.701 0.981
C4 10.428 -14.502 -0.469 1.207 0.804 1.017
N5 -0.516 4.255 4.983 1.391 -0.080 -0.376
C6 0.504 -3.287 -3.678 0.402 -0.845 -0.722
C7 3.496 0.253 -1.953 0.571 -1.707 -1.819
C8 0.893 2.449 -0.612 -0.284 -2.733 -2.244
C9 -1.127 -0.205 1.500 -1.530 -2.792 -1.623
C10 9.987 10.867 4.865 -2.411 -3.835 -2.150
N11 -10.264 -10.005 -3.889 -3.165 -4.540 -2.404
C12 6.738 -1.708 -6.993 -1.850 -1.928 -0.406
C13 -5.777 -0.870 3.315 -0.760 -1.052 -0.118
C14 -3.696 1.166 2.772 2.734 1.144 1.254
O15 1.888 -0.475 -1.837 3.645 1.120 0.529
O16 -4.111 -1.736 -1.107 2.746 1.613 2.520
H17 2.726 0.004 -0.883 -2.605 3.421 1.488
H18 1.260 1.355 1.096 -1.426 4.434 2.021
H19 0.326 0.441 0.161 -1.586 4.214 0.248
H20 0.477 2.344 -2.222 0.987 -0.110 1.907
H21 1.094 -0.508 -1.188 2.313 0.059 -0.671
H22 -2.480 -1.026 0.783 1.624 -1.481 -2.348
H23 -0.724 -0.189 1.299 0.013 -3.176 -3.227
H24 -3.017 -0.166 2.275 -2.674 -2.172 0.097
H25 0.441 1.388 1.244 -1.058 -0.596 0.779
H26 4.886 1.739 1.201 3.560 1.906 2.710